Conformers (computed, gas phase, atoms numbered as in the SMILES, hydrogens last, from a machine-learned potential, ±0.1 kcal/mol)

CC(=O)N(C(C)=O)[C@@H]1CC[C@@H](C)C[C@](CO)(C(N)=O)C1

conformer  shape                                                                                                                               ΔE (kcal/mol)
1          C1-C2-N4-C5 -4°; C2-N4-C5-C6 166°; C2-N4-C8-C9 64°; C13-C14-C15-O16 177°; C14-C15-O16-H40 78°; hydrogen bond N18-H···O3 1.93 Å      0.00
2          C1-C2-N4-C5 -169°; C2-N4-C5-C6 16°; C2-N4-C8-C9 -121°; C13-C14-C15-O16 174°; C14-C15-O16-H40 67°; hydrogen bond O16-H···O19 2.06 Å  0.89
3          C1-C2-N4-C5 4°; C2-N4-C5-C6 -162°; C2-N4-C8-C9 69°; C13-C14-C15-O16 69°; C14-C15-O16-H40 -178°                                      2.55
4          C1-C2-N4-C5 -22°; C2-N4-C5-C6 177°; C2-N4-C8-C9 76°; C13-C14-C15-O16 180°; C14-C15-O16-H40 63°                                      2.67
5          C1-C2-N4-C5 -11°; C2-N4-C5-C6 169°; C2-N4-C8-C9 73°; C13-C14-C15-O16 175°; C14-C15-O16-H40 68°; hydrogen bond O16-H···O19 2.07 Å    3.56

OB(O)[C@H]1C[C@@H](C(F)F)C1

conformer  shape                                                                      ΔE (kcal/mol)
1          H11-O1-B2-O3 180°; O1-B2-O3-H12 -180°; O1-B2-C4-C5 -53°; C5-C6-C7-F8 170°  0.00
2          H11-O1-B2-O3 2°; O1-B2-O3-H12 -2°; O1-B2-C4-C5 38°; C5-C6-C7-F8 53°        0.85
3          H11-O1-B2-O3 180°; O1-B2-O3-H12 -178°; O1-B2-C4-C5 43°; C5-C6-C7-F8 52°    1.00
4          H11-O1-B2-O3 0°; O1-B2-O3-H12 -1°; O1-B2-C4-C5 -28°; C5-C6-C7-F8 170°      1.11
5          H11-O1-B2-O3 0°; O1-B2-O3-H12 -1°; O1-B2-C4-C5 -41°; C5-C6-C7-F8 172°      1.13

19
OB(O)[C@H]1C[C@@H](C(F)F)C1 conformer 1, 0.00 kcal/mol
O -0.5195 1.3100 1.9801
B -1.4120 0.4471 1.4265
O -2.6224 0.3910 2.0545
C -1.0632 -0.4139 0.1461
C -0.5250 0.3893 -1.0831
C 0.7820 -0.4374 -1.0596
C 2.0332 0.3629 -0.8736
F 3.0947 -0.4538 -0.6573
F 1.9309 1.1621 0.2414
C 0.2878 -1.1977 0.1919
H 0.3267 1.3311 1.5286
H -3.2216 -0.2266 1.6384
H -1.8880 -1.0662 -0.1426
H -1.1113 0.2834 -1.9917
H -0.3750 1.4513 -0.8912
H 0.9247 -1.0672 -1.9359
H 2.2706 1.0194 -1.7099
H 0.1983 -2.2716 0.0568
H 0.8893 -1.0133 1.0803

19
OB(O)[C@H]1C[C@@H](C(F)F)C1 conformer 2, 0.85 kcal/mol
O 1.5711 -1.9897 0.4886
B 1.4946 -0.6343 0.6565
O 1.8851 0.0162 1.7932
C 0.9887 0.2318 -0.5518
C -0.1621 -0.3829 -1.3946
C -1.1420 0.6326 -0.7577
C -2.0131 0.0219 0.2966
F -1.2577 -0.6362 1.2290
F -2.6975 0.9865 0.9694
C 0.0601 1.4238 -0.1906
H 1.9024 -2.4771 1.2434
H 2.1967 -0.5477 2.5017
H 1.8599 0.5204 -1.1448
H -0.0455 -0.2189 -2.4631
H -0.3774 -1.4360 -1.2196
H -1.7934 1.1704 -1.4446
H -2.7372 -0.6935 -0.0936
H 0.2655 2.3153 -0.7781
H 0.0020 1.6973 0.8603

19
OB(O)[C@H]1C[C@@H](C(F)F)C1 conformer 3, 1.00 kcal/mol
O -0.1086 -2.6712 0.9395
B -0.1161 -1.3666 1.3341
O -0.9459 -1.0857 2.3746
C 0.8420 -0.2874 0.6846
C 0.9999 -0.3202 -0.8645
C 0.2080 1.0054 -0.9564
C -1.1990 0.8155 -1.4364
F -1.8302 -0.1430 -0.6971
F -1.9111 1.9628 -1.2742
C 0.3186 1.1731 0.5762
H 0.4839 -2.8318 0.2061
H -0.9521 -0.1566 2.6012
H 1.8003 -0.3575 1.2060
H 0.5521 -1.1670 -1.3872
H 2.0286 -0.2097 -1.1983
H 0.6592 1.7916 -1.5585
H -1.2697 0.5199 -2.4832
H -0.6185 1.4089 1.0805
H 1.0586 1.9195 0.8530

19
OB(O)[C@H]1C[C@@H](C(F)F)C1 conformer 4, 1.11 kcal/mol
O -0.5799 2.0097 0.1613
B 0.7383 1.6479 0.2724
O 1.7723 2.5333 0.1540
C 1.0749 0.1357 0.4965
C 0.0081 -0.7292 1.2280
C -0.3424 -1.4411 -0.0982
C -1.6705 -1.0327 -0.6550
F -1.8228 -1.5298 -1.9167
F -2.6755 -1.5627 0.0985
C 0.8517 -0.7411 -0.7842
H -0.7402 2.9380 -0.0116
H 1.5211 3.4393 -0.0305
H 2.0795 0.0368 0.9022
H 0.4374 -1.4037 1.9640
H -0.8152 -0.1872 1.6903
H -0.3121 -2.5292 -0.0830
H -1.8166 0.0456 -0.6973
H 1.6794 -1.4162 -0.9834
H 0.6123 -0.2134 -1.7072

OB(O)[C@H]1C[C@H](C(F)F)C1

conformer  shape                                                                     ΔE (kcal/mol)
1          H11-O1-B2-O3 180°; O1-B2-O3-H12 1°; O1-B2-C4-C5 163°; C5-C6-C7-F8 -54°    0.00
2          H11-O1-B2-O3 -1°; O1-B2-O3-H12 1°; O1-B2-C4-C5 162°; C5-C6-C7-F8 -171°    2.82
3          H11-O1-B2-O3 179°; O1-B2-O3-H12 -180°; O1-B2-C4-C5 36°; C5-C6-C7-F8 -49°  2.84
4          H11-O1-B2-O3 -1°; O1-B2-O3-H12 1°; O1-B2-C4-C5 15°; C5-C6-C7-F8 -47°      3.67

19
OB(O)[C@H]1C[C@H](C(F)F)C1 conformer 1, 0.00 kcal/mol
O 0.2464 -3.0261 -1.2558
B -0.1281 -2.0140 -0.4140
O -0.2370 -2.3114 0.9120
C -0.3786 -0.5388 -0.8906
C -1.1786 0.3426 0.1070
C 0.1615 0.8405 0.6851
C 0.2724 2.2850 1.0598
F -0.0615 3.0877 0.0092
F 1.5615 2.5864 1.3838
C 0.8648 0.3699 -0.6029
H 0.2991 -2.7523 -2.1709
H -0.0173 -3.2289 1.0902
H -0.7281 -0.5039 -1.9234
H -1.8520 -0.1643 0.7933
H -1.7048 1.1450 -0.4072
H 0.4622 0.2393 1.5415
H -0.3593 2.5704 1.9009
H 0.9402 1.1780 -1.3272
H 1.8372 -0.1050 -0.4909

19
OB(O)[C@H]1C[C@H](C(F)F)C1 conformer 2, 2.82 kcal/mol
O 0.3345 -0.7674 -3.1205
B 0.6840 -0.6232 -1.8067
O 1.9591 -0.3380 -1.3925
C -0.4435 -0.7403 -0.7260
C 0.0452 -1.0150 0.7221
C 0.0140 0.5042 0.9861
C -0.4854 0.9735 2.3165
F -0.6433 2.3280 2.3080
F -1.7107 0.4423 2.5918
C -0.9107 0.6716 -0.2355
H 1.0443 -0.6420 -3.7511
H 2.6041 -0.2342 -2.0933
H -1.2498 -1.3781 -1.0827
H 1.0017 -1.5171 0.8456
H -0.7190 -1.5261 1.3048
H 0.9902 0.9528 0.8087
H 0.1730 0.7201 3.1477
H -0.7295 1.5289 -0.8802
H -1.9583 0.6601 0.0573

19
OB(O)[C@H]1C[C@H](C(F)F)C1 conformer 3, 2.84 kcal/mol
O -0.1379 -3.1545 -0.4672
B -0.7655 -2.1300 0.1752
O -2.0211 -2.4164 0.6215
C -0.0877 -0.7232 0.3866
C 0.8437 -0.1504 -0.7216
C 0.1544 1.2245 -0.5683
C 0.9707 2.2287 0.1887
F 1.4472 1.6954 1.3506
F 2.0572 2.5958 -0.5431
C -0.9547 0.5668 0.2860
H 0.7354 -2.9144 -0.7757
H -2.4336 -1.6745 1.0625
H 0.4456 -0.7244 1.3400
H 0.6555 -0.5832 -1.7035
H 1.9135 -0.1660 -0.5260
H -0.1725 1.7024 -1.4900
H 0.4183 3.1323 0.4473
H -1.8715 0.4225 -0.2847
H -1.1968 1.0686 1.2217

19
OB(O)[C@H]1C[C@H](C(F)F)C1 conformer 4, 3.67 kcal/mol
O 2.2005 1.2033 1.5191
B 1.2276 0.2608 1.7076
O 1.2571 -0.6662 2.7144
C 0.0234 0.2090 0.7097
C 0.1125 0.9591 -0.6444
C -0.4060 -0.3051 -1.3678
C -1.8422 -0.2260 -1.7879
F -2.6276 0.2335 -0.7708
F -1.9863 0.6557 -2.8158
C -0.1955 -1.1230 -0.0716
H 2.9129 1.1908 2.1594
H 2.0120 -0.6146 3.3014
H -0.8974 0.4720 1.2329
H 1.1359 1.2002 -0.9227
H -0.5004 1.8506 -0.7521
H 0.1639 -0.6315 -2.2365
H -2.2541 -1.1835 -2.1082
H 0.6963 -1.7452 -0.1174
H -1.0324 -1.7399 0.2509

CS(=O)(=O)[C@@H](C=O)OC(=O)c1nnn(CO)n1

conformer  shape                                                                                       ΔE (kcal/mol)
1          C1-S2-C5-C6 -71°; S2-C5-C6-O7 112°; S2-C5-O8-C9 165°; C5-O8-C9-O10 -5°; O8-C9-C11-N12 -5°   0.00
2          C1-S2-C5-C6 -71°; S2-C5-C6-O7 111°; S2-C5-O8-C9 164°; C5-O8-C9-O10 -5°; O8-C9-C11-N12 174°  0.47
3          C1-S2-C5-C6 -70°; S2-C5-C6-O7 108°; S2-C5-O8-C9 167°; C5-O8-C9-O10 -4°; O8-C9-C11-N12 178°  0.48
4          C1-S2-C5-C6 -69°; S2-C5-C6-O7 109°; S2-C5-O8-C9 165°; C5-O8-C9-O10 -3°; O8-C9-C11-N12 177°  0.50